**Bonds broken and formed, calculated (gas phase, 298.15 K, bond dissociation enthalpies in kcal/mol, machine-learned potential, ±0.5 kcal/mol)**

N#CCC(=O)C(=O)C#N + [H][H] → C#N + CC(=O)C(=O)C#N; broken C-C in N#CCC(=O)C(=O)C#N 107.3, H-H in [H][H] 104.1; formed C-H in C#N 126.3, C-H in CC(=O)C(=O)C#N 95.2; ΔH 211.4 - 221.5 = -10.1 kcal/mol

CCC(=O)C(=O)CBr + OO → CCC(=O)O + O=C(O)CBr; broken C-C in CCC(=O)C(=O)CBr 72.6, O-O in OO 50.1; formed C-O in CCC(=O)O 109.4, C-O in O=C(O)CBr 106.3; ΔH 122.7 - 215.7 = -93.0 kcal/mol

O=[N+]([O-])N1CCNCC1 + [H][H] → O=[NH+][O-] + C1CNCCN1; broken N-N in O=[N+]([O-])N1CCNCC1 48.1, H-H in [H][H] 104.1; formed N-H in O=[NH+][O-] 70.4, N-H in C1CNCCN1 94.3; ΔH 152.2 - 164.7 = -12.5 kcal/mol

SC1C=CCC1 + CCl → C + SC1C=CCC1Cl; broken H-C in SC1C=CCC1 96.1, C-Cl in CCl 83.6; formed H-C in C 104.7, C-Cl in SC1C=CCC1Cl 81.3; ΔH 179.7 - 186.0 = -6.3 kcal/mol